# Proton affinities (computed, gas phase, 298.15 K, ±2 kJ/mol)

## CC(=O)SCC(C)C

ion formed	atom	proton affinity (kJ/mol)
CC(=[OH+])SCC(C)C	O	845
CC(=O)[SH+]CC(C)C	S	799

## CC(=O)NCOc1cccc(-c2ccccc2)c1

ion formed	atom	proton affinity (kJ/mol)
CC(=[OH+])NCOc1cccc(-c2ccccc2)c1	O	893

## COCC(C)CS(C)(=O)=O

ion formed	atom	proton affinity (kJ/mol)
C[OH+]CC(C)CS(C)(=O)=O	O	896